**Conformers, computed (isolated molecules, atoms numbered as in the SMILES, hydrogens last, from a machine-learned potential, ±0.1 kcal/mol)**

C=C(C)C/N=C(\Cc1ccc(OC)cc1)OC

conformer	shape	energy above the lowest (kcal/mol)
1	C1-C2-C4-N5 -4°; C2-C4-N5-C6 89°; N5-C6-C7-C8 83°; C6-C7-C8-C9 52°; C10-C11-O12-C13 1°	0.00
2	C1-C2-C4-N5 -126°; C2-C4-N5-C6 95°; N5-C6-C7-C8 77°; C6-C7-C8-C9 43°; C10-C11-O12-C13 179°	0.32
3	C1-C2-C4-N5 124°; C2-C4-N5-C6 -164°; N5-C6-C7-C8 -71°; C6-C7-C8-C9 131°; C10-C11-O12-C13 0°	0.58
4	C1-C2-C4-N5 1°; C2-C4-N5-C6 174°; N5-C6-C7-C8 72°; C6-C7-C8-C9 41°; C10-C11-O12-C13 0°	0.61
5	C1-C2-C4-N5 122°; C2-C4-N5-C6 175°; N5-C6-C7-C8 74°; C6-C7-C8-C9 48°; C10-C11-O12-C13 0°	0.81

C=C(C)C/N=C(\Cc1cccs1)OC

conformer	shape	energy above the lowest (kcal/mol)
1	C1-C2-C4-N5 1°; C2-C4-N5-C6 101°; N5-C6-C7-C8 -73°; C6-C7-C8-C9 119°; N5-C6-O13-C14 2°	0.00
2	C1-C2-C4-N5 4°; C2-C4-N5-C6 -89°; N5-C6-C7-C8 -88°; C6-C7-C8-C9 125°; N5-C6-O13-C14 3°	0.05
3	C1-C2-C4-N5 -4°; C2-C4-N5-C6 90°; N5-C6-C7-C8 81°; C6-C7-C8-C9 23°; N5-C6-O13-C14 -1°	0.28
4	C1-C2-C4-N5 -4°; C2-C4-N5-C6 89°; N5-C6-C7-C8 89°; C6-C7-C8-C9 51°; N5-C6-O13-C14 -2°	0.36
5	C1-C2-C4-N5 -125°; C2-C4-N5-C6 93°; N5-C6-C7-C8 89°; C6-C7-C8-C9 -124°; N5-C6-O13-C14 -3°	0.42

C=CC/C(=N/CC#CC)OC

conformer	shape	energy above the lowest (kcal/mol)
1	C1-C2-C3-C4 -9°; C2-C3-C4-N5 100°; C4-N5-C6-C7 78°; C3-C4-O10-C11 -11°	0.00
2	C1-C2-C3-C4 -8°; C2-C3-C4-N5 101°; C4-N5-C6-C7 79°; C3-C4-O10-C11 -12°	0.00
3	C1-C2-C3-C4 130°; C2-C3-C4-N5 100°; C4-N5-C6-C7 81°; C3-C4-O10-C11 -14°	0.64
4	C1-C2-C3-C4 -7°; C2-C3-C4-N5 102°; C4-N5-C6-C7 179°; C3-C4-O10-C11 -10°	0.72

C=CC/C(=N\CC#CC)OC

conformer	shape	energy above the lowest (kcal/mol)
1	C1-C2-C3-C4 4°; C2-C3-C4-N5 -85°; C4-N5-C6-C7 -82°; C3-C4-O10-C11 -178°	0.00
2	C1-C2-C3-C4 123°; C2-C3-C4-N5 -117°; C4-N5-C6-C7 70°; C3-C4-O10-C11 -179°	0.11
3	C1-C2-C3-C4 115°; C2-C3-C4-N5 91°; C4-N5-C6-C7 80°; C3-C4-O10-C11 178°	0.83
4	C1-C2-C3-C4 116°; C2-C3-C4-N5 89°; C4-N5-C6-C7 82°; C3-C4-O10-C11 177°	0.84
5	C1-C2-C3-C4 -121°; C2-C3-C4-N5 81°; C4-N5-C6-C7 -106°; C3-C4-O10-C11 177°	1.28

C=CC/C(=N/CC1CCC1)OC

conformer	shape	energy above the lowest (kcal/mol)
1	C1-C2-C3-C4 -4°; C2-C3-C4-N5 106°; C4-N5-C6-C7 104°; N5-C6-C7-C8 -178°; C3-C4-O11-C12 -18°	0.00
2	C1-C2-C3-C4 -129°; C2-C3-C4-N5 -100°; C4-N5-C6-C7 174°; N5-C6-C7-C8 52°; C3-C4-O11-C12 15°	0.10
3	C1-C2-C3-C4 -8°; C2-C3-C4-N5 102°; C4-N5-C6-C7 176°; N5-C6-C7-C8 -69°; C3-C4-O11-C12 -11°	0.24
4	C1-C2-C3-C4 129°; C2-C3-C4-N5 97°; C4-N5-C6-C7 98°; N5-C6-C7-C8 -55°; C3-C4-O11-C12 -14°	0.49
5	C1-C2-C3-C4 6°; C2-C3-C4-N5 -104°; C4-N5-C6-C7 102°; N5-C6-C7-C8 51°; C3-C4-O11-C12 14°	0.57

C=CC/C(=N\CC1CCC1)OC

conformer	shape	energy above the lowest (kcal/mol)
1	C1-C2-C3-C4 4°; C2-C3-C4-N5 -81°; C4-N5-C6-C7 -110°; N5-C6-C7-C8 56°; C3-C4-O11-C12 -178°	0.00
2	C1-C2-C3-C4 -121°; C2-C3-C4-N5 92°; C4-N5-C6-C7 -176°; N5-C6-C7-C8 -52°; C3-C4-O11-C12 176°	0.16
3	C1-C2-C3-C4 121°; C2-C3-C4-N5 -113°; C4-N5-C6-C7 87°; N5-C6-C7-C8 65°; C3-C4-O11-C12 -178°	0.44
4	C1-C2-C3-C4 -122°; C2-C3-C4-N5 91°; C4-N5-C6-C7 -176°; N5-C6-C7-C8 -173°; C3-C4-O11-C12 177°	0.50
5	C1-C2-C3-C4 117°; C2-C3-C4-N5 81°; C4-N5-C6-C7 118°; N5-C6-C7-C8 -176°; C3-C4-O11-C12 178°	0.61